Bond dissociation enthalpy by substituent (calculated, isolated molecules, 298.15 K, ±0.5 kcal/mol)

substituent	molecule	product	bond dissociation enthalpy (kcal/mol)
mercapto	CCCSC(=O)CS	CCCSC(=O)[CH]S + [H]	82.9
H	CCCSC(C)=O	[CH2]C(=O)SCCC + [H]	97.0
ethynyl	C#CCC(=O)SCCC	C#C[CH]C(=O)SCCC + [H]	84.5
fluoro	CCCSC(=O)CF	CCCSC(=O)[CH]F + [H]	92.8
carboxy	CCCSC(=O)CC(=O)O	CCCSC(=O)[CH]C(=O)O + [H]	91.5

substituent	molecule	product	bond dissociation enthalpy (kcal/mol)
chloro	C=CC(Cl)OC=N	[CH]=CC(Cl)OC=N + [H]	112.4
methyl	C=CC(C)OC=N	[CH]=CC(C)OC=N + [H]	111.4
methoxy	C=CC(OC)OC=N	[CH]=CC(OC)OC=N + [H]	111.3
aminomethyl	C=CC(CN)OC=N	[CH]=CC(CN)OC=N + [H]	111.4
methoxymethyl	C=CC(COC)OC=N	[CH]=CC(COC)OC=N + [H]	111.8

substituent	molecule	product	bond dissociation enthalpy (kcal/mol)
carboxy	COc1cc2cccc(C(=O)O)c2[nH]1	COc1cc2c[c]cc(C(=O)O)c2[nH]1 + [H]	113.3
tert-butyl	COc1cc2cccc(C(C)(C)C)c2[nH]1	COc1cc2c[c]cc(C(C)(C)C)c2[nH]1 + [H]	112.7
amino	COc1cc2cccc(N)c2[nH]1	COc1cc2c[c]cc(N)c2[nH]1 + [H]	112.7
fluoro	COc1cc2cccc(F)c2[nH]1	COc1cc2c[c]cc(F)c2[nH]1 + [H]	113.2
cyclopropyl	COc1cc2cccc(C3CC3)c2[nH]1	COc1cc2c[c]cc(C3CC3)c2[nH]1 + [H]	112.7